Vibrations, calculated (isolated molecules, harmonic)

**COC[C@@H](CN)C(=O)O, C5H11NO3**

Vibrational wavenumbers, cm⁻¹: 62, 69, 106, 170, 188, 222, 285, 323, 335, 360, 439, 484, 584, 682, 787, 817, 892, 916, 961, 991, 1021, 1053, 1084, 1142, 1170, 1184, 1192, 1240, 1257, 1299, 1308, 1352, 1384, 1412, 1440, 1482, 1501, 1510, 1514, 1523, 1530, 1642, 1817, 2986, 3005, 3010, 3049, 3068, 3071, 3085, 3146, 3212, 3512, 3608
Zero-point energy: 451 kJ/mol
Entropy at 298.15 K (vibrations below 60 cm^-1 counted as 60): 407.4 J/(mol K)
Rotational constants (GHz): 1.928, 1.336, 1.028

**COC(C[SiH3])(OC)[S@@](C)=O, C5H14O3SSi**

Vibrational wavenumbers, cm⁻¹: 70, 73, 96, 101, 137, 156, 170, 194, 205, 258, 268, 283, 303, 315, 367, 377, 401, 458, 532, 552, 656, 698, 707, 778, 819, 930, 941, 956, 962, 972, 1000, 1007, 1087, 1105, 1113, 1181, 1184, 1190, 1207, 1226, 1247, 1268, 1327, 1446, 1459, 1470, 1479, 1479, 1503, 1507, 1514, 1524, 2200, 2272, 2301, 3037, 3040, 3045, 3055, 3099, 3111, 3116, 3155, 3156, 3159, 3172
Zero-point energy: 498 kJ/mol
Entropy at 298.15 K (vibrations below 60 cm^-1 counted as 60): 479.5 J/(mol K)
Rotational constants (GHz): 1.143, 0.856, 0.761

**CO[C@@H]1C[C@@H]2OC[C@@]21C(C)=O, C8H12O3**

Vibrational wavenumbers, cm⁻¹: 47, 61, 91, 120, 152, 176, 216, 251, 286, 342, 400, 441, 467, 547, 582, 646, 663, 770, 862, 887, 927, 971, 975, 1000, 1017, 1056, 1065, 1084, 1110, 1149, 1168, 1180, 1186, 1194, 1214, 1257, 1270, 1273, 1311, 1345, 1360, 1395, 1409, 1465, 1475, 1486, 1487, 1499, 1511, 1521, 1752, 3001, 3041, 3043, 3058, 3064, 3084, 3108, 3113, 3115, 3145, 3151, 3162
Zero-point energy: 504 kJ/mol
Entropy at 298.15 K (vibrations below 60 cm^-1 counted as 60): 436.1 J/(mol K)
Rotational constants (GHz): 1.368, 1.144, 0.811

**O=C(O)c1cccc(-c2ccccc2)n1, C12H9NO2**

Vibrational wavenumbers, cm⁻¹: 46, 66, 88, 116, 162, 204, 263, 301, 360, 410, 411, 437, 483, 560, 579, 624, 634, 658, 706, 735, 739, 745, 772, 794, 852, 860, 865, 937, 946, 992, 1010, 1014, 1018, 1020, 1046, 1089, 1101, 1104, 1159, 1175, 1177, 1202, 1253, 1301, 1321, 1339, 1356, 1418, 1442, 1488, 1499, 1540, 1615, 1631, 1644, 1654, 1836, 3182, 3188, 3197, 3198, 3206, 3212, 3215, 3230, 3606
Zero-point energy: 485 kJ/mol
Entropy at 298.15 K (vibrations below 60 cm^-1 counted as 60): 448.9 J/(mol K)
Rotational constants (GHz): 1.357, 0.350, 0.284

**CCO[C@@]1(CCO)CCC[C@@H]2NCO[C@@H]21, C11H21NO3**

Vibrational wavenumbers, cm⁻¹: 38, 57, 74, 86, 92, 116, 156, 179, 218, 235, 245, 265, 294, 308, 336, 346, 363, 370, 420, 469, 505, 598, 654, 715, 740, 776, 785, 826, 841, 870, 900, 904, 922, 942, 971, 989, 1000, 1029, 1045, 1060, 1062, 1090, 1097, 1117, 1128, 1138, 1146, 1151, 1166, 1186, 1188, 1202, 1221, 1255, 1268, 1301, 1310, 1312, 1322, 1342, 1347, 1359, 1369, 1386, 1396, 1402, 1404, 1406, 1419, 1430, 1438, 1475, 1484, 1490, 1492, 1495, 1503, 1508, 1524, 1535, 1548, 2995, 3003, 3022, 3028, 3037, 3039, 3042, 3044, 3048, 3054, 3083, 3086, 3091, 3100, 3101, 3106, 3117, 3128, 3133, 3520, 3844
Zero-point energy: 848 kJ/mol
Entropy at 298.15 K (vibrations below 60 cm^-1 counted as 60): 519.3 J/(mol K)
Rotational constants (GHz): 0.737, 0.503, 0.365